Enthalpies of isomers, calculated (isolated molecules, 298.15 K)

**C11H16O3 (±0.2 kcal/mol)**

{"isomer": "COC(=O)[C@@H]1C[C@H](C2CC2)CCC1=O", "enthalpy_above_the_lowest_of_these_kcal_per_mol": 0.0}
{"isomer": "COC(=O)[C@@H]1C[C@@H](C2CC2)CCC1=O", "enthalpy_above_the_lowest_of_these_kcal_per_mol": 0.5}

**C13H16O2 (±0.2 kcal/mol)**

{"isomer": "CC(=O)[C@@H]1CO[C@H](Cc2ccccc2)C1", "enthalpy_above_the_lowest_of_these_kcal_per_mol": 0.0}
{"isomer": "CC(=O)[C@@H]1CO[C@@H](Cc2ccccc2)C1", "enthalpy_above_the_lowest_of_these_kcal_per_mol": 0.1}

**C12H14O4 (±0.7 kcal/mol)**

{"isomer": "COC(=O)[C@@H](CCc1ccccc1)C(=O)O", "enthalpy_above_the_lowest_of_these_kcal_per_mol": 0.0}
{"isomer": "CC(=O)CC[C@@H](Oc1ccccc1)C(=O)O", "enthalpy_above_the_lowest_of_these_kcal_per_mol": 11.7}

**C11H11NO3 (±0.2 kcal/mol)**

{"isomer": "Nc1ccc(CC(=O)/C=C/C(=O)O)cc1", "enthalpy_above_the_lowest_of_these_kcal_per_mol": 0.0}
{"isomer": "Nc1ccc(CC(=O)/C=C\\C(=O)O)cc1", "enthalpy_above_the_lowest_of_these_kcal_per_mol": 2.3}

**C9H15N9O4S (±0.3 kcal/mol)**

{"isomer": "O=C(CO)[C@@H]1N[C@@H](NN/C(=N/O)NC(=O)n2ncnn2)CCS1", "enthalpy_above_the_lowest_of_these_kcal_per_mol": 0.0}
{"isomer": "O=C(CO)[C@@H]1N[C@@H](NN/C(=N\\O)NC(=O)n2ncnn2)CCS1", "enthalpy_above_the_lowest_of_these_kcal_per_mol": 4.3}
{"isomer": "O=C(CO)[C@@H]1N[C@H](NN/C(=N\\O)NC(=O)n2ncnn2)CCS1", "enthalpy_above_the_lowest_of_these_kcal_per_mol": 6.2}

**C6H10O5S (±0.2 kcal/mol)**

{"isomer": "CO[C@@H](O)/C=C/C(=O)S(C)(=O)=O", "enthalpy_above_the_lowest_of_these_kcal_per_mol": 0.0}
{"isomer": "CO[C@@H](O)/C=C\\C(=O)S(C)(=O)=O", "enthalpy_above_the_lowest_of_these_kcal_per_mol": 1.0}